**Computed geometry (isolated molecules, Å, at the energy minimum)**

C[S@@](=O)[C@H]1C(=O)NC(=O)[C@@H]1[C@H]1CO1, C7H9NO4S

Rotational constants (GHz): 0.896, 0.686, 0.482

22
C7H9NO4S
C -0.0894 0.9632 2.8301
S 0.8498 1.2256 1.3302
O 2.0617 0.3761 1.4211
C -0.2813 0.3218 0.2165
C -1.5263 1.1369 -0.0946
O -2.3030 1.6162 0.6931
N -1.6149 1.2424 -1.4659
C -0.5924 0.6155 -2.1599
O -0.5066 0.5430 -3.3562
C 0.3855 0.0590 -1.1328
C 0.6945 -1.3923 -1.4208
C 1.2580 -2.2627 -0.3996
O -0.1330 -2.3505 -0.7656
H -0.1342 -0.1086 3.0156
H 0.4513 1.4623 3.6300
H -1.0825 1.3884 2.7003
H -0.5717 -0.6091 0.7068
H -2.3800 1.7115 -1.9247
H 1.3150 0.6264 -1.2380
H 0.8873 -1.6012 -2.4662
H 1.8531 -3.1135 -0.7009
H 1.4590 -1.8502 0.5817

C[S@@](=O)[C@@H]1C(=O)NC(=O)[C@@H]1CN, C6H10N2O3S

Rotational constants (GHz): 1.245, 0.720, 0.553

22
C6H10N2O3S
C -3.1353 -0.1250 -0.2133
S -1.5965 0.7459 0.0747
O -1.3618 0.7672 1.5372
C -0.4487 -0.5199 -0.6017
C -0.5292 -1.7639 0.2680
O -1.3975 -2.6011 0.2735
N 0.5733 -1.7439 1.0913
C 1.4616 -0.7133 0.8321
O 2.4294 -0.4499 1.4982
C 1.0032 -0.0421 -0.4538
C 1.2863 1.4547 -0.4727
N 2.7235 1.6545 -0.6227
H -3.2729 -0.2568 -1.2854
H -3.1236 -1.0823 0.3000
H -3.9111 0.5247 0.1843
H -0.7585 -0.7231 -1.6249
H 0.6863 -2.3835 1.8613
H 1.5997 -0.4926 -1.2523
H 0.7851 1.8943 -1.3360
H 0.8622 1.9133 0.4266
H 2.9297 2.6420 -0.6850
H 3.1946 1.3006 0.2008

C[S@@](=O)[C@H]1C(=O)NC(=O)[C@@H]1CN, C6H10N2O3S

Rotational constants (GHz): 1.177, 0.682, 0.525

22
C6H10N2O3S
C 1.9871 -1.4348 1.9739
S 0.8220 -0.0778 2.0190
O 1.6012 1.1774 1.8977
C 0.1131 -0.3499 0.3655
C -0.8569 -1.5172 0.3344
O -0.6643 -2.6481 0.7065
N -2.0307 -1.0494 -0.2202
C -2.0044 0.2910 -0.5720
O -2.8745 0.8639 -1.1752
C -0.6962 0.8735 -0.0646
C -0.0180 1.7347 -1.1200
N 0.2123 0.9385 -2.3227
H 2.6871 -1.2520 1.1605
H 1.4358 -2.3618 1.8282
H 2.5079 -1.4339 2.9279
H 0.9291 -0.5438 -0.3332
H -2.8146 -1.6515 -0.4161
H -0.9388 1.4994 0.7990
H -0.6327 2.6208 -1.2928
H 0.9395 2.0582 -0.7152
H 0.9260 1.3609 -2.8984
H -0.6303 0.9018 -2.8820

C[S@@](=O)[C@@H]1C(=O)NC(=O)[C@@H]1CO, C6H9NO4S

Rotational constants (GHz): 1.354, 0.728, 0.579

21
C6H9NO4S
C 0.0825 -1.8217 2.3476
S 0.3276 -0.1463 1.7639
O 1.7668 -0.0280 1.4041
C -0.6399 -0.2569 0.2258
C -0.1287 -1.2510 -0.8193
O 0.2950 -2.3637 -0.6410
N -0.3217 -0.6543 -2.0441
C -0.7628 0.6585 -1.9919
O -1.0425 1.3350 -2.9442
C -0.7764 1.0776 -0.5304
C 0.3789 2.0770 -0.3486
O 1.5972 1.5643 -0.8221
H 0.4765 -2.5179 1.6145
H 0.6256 -1.8799 3.2874
H -0.9801 -1.9831 2.5228
H -1.6220 -0.6108 0.5501
H -0.1079 -1.1218 -2.9106
H -1.7158 1.5800 -0.3053
H 0.1407 2.9585 -0.9413
H 0.4450 2.3787 0.7008
H 1.9620 1.0057 -0.1181

C[S@@](=O)[C@@H]1C(=O)NC(=O)[C@@H]1F, C5H6FNO3S

Rotational constants (GHz): 1.452, 0.936, 0.719

17
C5H6FNO3S
C -1.1368 2.2857 0.0736
S -1.3909 0.5841 0.5804
O -1.9532 -0.1434 -0.5768
C 0.3918 0.1047 0.6424
C 0.9500 0.1287 -0.7700
O 1.3160 1.0930 -1.3924
N 0.9320 -1.1692 -1.2340
C 0.5211 -2.1098 -0.3023
O 0.3081 -3.2702 -0.5006
C 0.4851 -1.3680 1.0361
F -0.5401 -1.8007 1.8251
H -0.6248 2.8217 0.8715
H -0.5709 2.3248 -0.8530
H -2.1366 2.6913 -0.0622
H 0.9089 0.7954 1.3033
H 1.1169 -1.3988 -2.1976
H 1.4234 -1.5692 1.5565

C[S@@](=O)[C@@H]1C(=O)NC(=O)[C@H]1F, C5H6FNO3S

Rotational constants (GHz): 1.521, 0.774, 0.700

17
C5H6FNO3S
C 1.5004 -0.4021 -2.0927
S 0.0591 0.5292 -1.5840
O -1.1272 -0.3373 -1.7630
C 0.3625 0.5528 0.2213
C 0.3223 -0.8574 0.7878
O 1.1484 -1.7221 0.6514
N -0.8617 -0.9825 1.4836
C -1.6084 0.1767 1.5801
O -2.6594 0.3020 2.1418
C -0.8086 1.2774 0.8753
F -0.3567 2.1625 1.8300
H 1.5029 -1.3754 -1.6108
H 1.4126 -0.4974 -3.1724
H 2.3951 0.1647 -1.8392
H 1.3142 1.0437 0.4144
H -1.1507 -1.8540 1.8994
H -1.4448 1.8192 0.1769